Conformers, calculated (gas phase, atoms numbered as in the SMILES, hydrogens last, ±0.1 kcal/mol):

COc1ccc(C[C@H](N)C(C)(C)C)cc1:

conformer	shape	relative energy (kcal/mol)
1	C1-O2-C3-C4 1°; C5-C6-C7-C8 104°; C6-C7-C8-N9 -65°; C7-C8-N9-H24 49°; C7-C8-C10-C11 176°	0.00
2	C1-O2-C3-C4 -177°; C5-C6-C7-C8 -75°; C6-C7-C8-N9 -59°; C7-C8-N9-H24 -54°; C7-C8-C10-C11 -172°	0.94
3	C1-O2-C3-C4 0°; C5-C6-C7-C8 -77°; C6-C7-C8-N9 -58°; C7-C8-N9-H24 62°; C7-C8-C10-C11 -170°	1.00
4	C1-O2-C3-C4 0°; C5-C6-C7-C8 -92°; C6-C7-C8-N9 -74°; C7-C8-N9-H24 170°; C7-C8-C10-C11 55°	2.41

CP(C)c1ccc(C(F)(F)F)c(C(N)=O)c1Cl:

conformer	shape	relative energy (kcal/mol)
1	C1-P2-C4-C5 106°; C6-C7-C8-F9 138°; C7-C12-C13-N14 -78°; C12-C13-N14-H26 174°	0.00
2	C1-P2-C4-C5 -107°; C6-C7-C8-F9 -141°; C7-C12-C13-N14 -106°; C12-C13-N14-H26 -175°	0.10
3	C1-P2-C4-C5 107°; C6-C7-C8-F9 -23°; C7-C12-C13-N14 -107°; C12-C13-N14-H26 -174°	0.40
4	C1-P2-C4-C5 -127°; C6-C7-C8-F9 -17°; C7-C12-C13-N14 78°; C12-C13-N14-H26 -174°	2.35
5	C1-P2-C4-C5 56°; C6-C7-C8-F9 22°; C7-C12-C13-N14 107°; C12-C13-N14-H26 12°	2.47